Reaction energies (computed, isolated molecules, 298.15 K, machine-learned potential, ±3 kJ/mol)

{"reaction": "OCc1c[nH]c2cc(Br)ccc12 + chlorine, ClCl = OCc1c(Cl)[nH]c2cc(Br)ccc12 + hydrogen chloride, Cl", "type": "chlorination of the aromatic ring", "reaction_enthalpy_kj_per_mol": -116, "gibbs_energy_of_reaction_kj_per_mol": -114}
{"reaction": "OCc1c[nH]c2cc(Br)ccc12 + nitric acid, O[N+](=O)[O-] = O=[N+]([O-])c1c(Br)ccc2c(CO)c[nH]c12 + water, O", "type": "nitration of the aromatic ring with nitric acid", "reaction_enthalpy_kj_per_mol": -109, "gibbs_energy_of_reaction_kj_per_mol": -101}